Calculated positions (Å), a relaxed molecule. Atoms in the order of the SMILES, hydrogens last

18
C6H6F4O2
O 1.138 -0.265 1.265
C 0.230 -0.524 0.513
C -0.496 -1.842 0.487
C -0.240 -2.644 1.734
F -0.785 -3.878 1.591
F -0.859 -2.049 2.786
C -0.227 0.523 -0.514
O -1.136 0.264 -1.267
C 0.498 1.841 -0.488
C 0.238 2.645 -1.732
F 0.785 3.879 -1.590
F 0.852 2.052 -2.788
H -0.158 -2.403 -0.387
H -1.566 -1.685 0.362
H 0.812 -2.756 1.983
H 1.569 1.685 -0.364
H 0.160 2.399 0.388
H -0.815 2.759 -1.978

Bonds of each atom but hydrogen, with their lengths:
O1: C2 1.207
C2: O1 1.207, C3 1.505, C7 1.536
C3: C2 1.505, C4 1.505, H13 1.092, H14 1.089
C4: C3 1.505, F5 1.357, F6 1.358, H15 1.087
F5: C4 1.357
F6: C4 1.358
C7: C2 1.536, O8 1.208, C9 1.504
O8: C7 1.208
C9: C7 1.504, C10 1.504, H16 1.089, H17 1.092
C10: C9 1.504, F11 1.357, F12 1.358, H18 1.087
F11: C10 1.357
F12: C10 1.358

Double bonds: O1=C2, C7=O8

SMILES: O=C(CC(F)F)C(=O)CC(F)F